# Vibrations of NC(=O)/C=C\CC(N)=O, C5H8N2O2 (computed, isolated molecules, harmonic)

Vibrational wavenumbers, cm⁻¹: 44, 67, 139, 168, 200, 233, 341, 366, 427, 449, 496, 544, 578, 648, 700, 719, 765, 809, 876, 902, 963, 1011, 1040, 1098, 1144, 1207, 1273, 1304, 1333, 1384, 1462, 1486, 1628, 1635, 1685, 1735, 1768, 3089, 3150, 3162, 3179, 3524, 3612, 3705, 3752
Zero-point energy: 358 kJ/mol
Entropy at 298.15 K (vibrations below 60 cm^-1 counted as 60): 399.6 J/(mol K)
Rotational constants (GHz): 3.742, 0.945, 0.812